Effects of one substituent, computed (gas phase, 298.15 K, ±2 kJ/mol)

**Bond dissociation enthalpy**

substituent	molecule	product	bond dissociation enthalpy (kJ/mol)
aminomethyl	CC(C)(C)CNc1cccc(CN)c1	CC(C)(C)CNc1cc[c]c(CN)c1 + [H]	475
acetamido	CC(=O)Nc1cccc(NCC(C)(C)C)c1	CC(=O)Nc1[c]ccc(NCC(C)(C)C)c1 + [H]	478
ethynyl	C#Cc1cccc(NCC(C)(C)C)c1	C#Cc1[c]ccc(NCC(C)(C)C)c1 + [H]	481
chloro	CC(C)(C)CNc1cccc(Cl)c1	CC(C)(C)CNc1cc[c]c(Cl)c1 + [H]	483
nitro	CC(C)(C)CNc1cccc([N+](=O)[O-])c1	CC(C)(C)CNc1cc[c]c([N+](=O)[O-])c1 + [H]	487

substituent	molecule	product	bond dissociation enthalpy (kJ/mol)
mercapto	O=NC(S)CCCO	[N]=O + OCCC[CH]S	143
trifluoromethyl	O=NC(CCCO)C(F)(F)F	[N]=O + OCCC[CH]C(F)(F)F	155
tert-butyl	CC(C)(C)C(CCCO)N=O	CC(C)(C)[CH]CCCO + [N]=O	169
allyl	C=CCC(CCCO)N=O	C=CC[CH]CCCO + [N]=O	172
hydroxy	O=NC(O)CCCO	[N]=O + O[CH]CCCO	175

**Hydrolysis of the C(=O)-N bond with O**

substituent	molecule	product	reaction enthalpy (kJ/mol)
mercapto	COP(=O)(CC(=O)NCS)OC	COP(=O)(CC(=O)O)OC + NCS	30
methylsulfonyl	COP(=O)(CC(=O)NCS(C)(=O)=O)OC	COP(=O)(CC(=O)O)OC + CS(=O)(=O)CN	33
nitro	COP(=O)(CC(=O)NC[N+](=O)[O-])OC	COP(=O)(CC(=O)O)OC + NC[N+](=O)[O-]	37
carboxy	COP(=O)(CC(=O)NCC(=O)O)OC	COP(=O)(CC(=O)O)OC + NCC(=O)O	39
phenyl	COP(=O)(CC(=O)NCc1ccccc1)OC	COP(=O)(CC(=O)O)OC + NCc1ccccc1	50